Conformers, calculated (gas phase, atoms numbered as in the SMILES, hydrogens last, machine-learned potential, ±0.4 kJ/mol)

CO/C=C(\C)OC(C)=O

conformer: shape, ΔE (kJ/mol)
- 1: C1-O2-C3-C4 -151°; C3-C4-O6-C7 -111°; C4-O6-C7-C8 -176°, 0.00
- 2: C1-O2-C3-C4 -158°; C3-C4-O6-C7 110°; C4-O6-C7-C8 178°, 0.78
- 3: C1-O2-C3-C4 -151°; C3-C4-O6-C7 -42°; C4-O6-C7-C8 -176°, 5.89
- 4: C1-O2-C3-C4 25°; C3-C4-O6-C7 108°; C4-O6-C7-C8 179°, 14.64
- 5: C1-O2-C3-C4 156°; C3-C4-O6-C7 -91°; C4-O6-C7-C8 6°, 19.46

19
CO/C=C(\C)OC(C)=O conformer 1, 0.00 kJ/mol
C -1.9388 2.2441 -1.7158
O -0.7196 1.5228 -1.7706
C -0.7129 0.4302 -0.9587
C 0.4145 -0.0317 -0.4247
C 1.7751 0.5450 -0.5677
O 0.3201 -1.2562 0.2548
C 0.4829 -1.2052 1.6018
C 0.4504 -2.5864 2.1823
O 0.6337 -0.1856 2.2168
H -1.8597 3.0473 -2.4406
H -2.7815 1.6005 -1.9777
H -2.0995 2.6621 -0.7210
H -1.6589 -0.0754 -0.8010
H 2.1965 0.7684 0.4110
H 2.4333 -0.1612 -1.0750
H 1.7247 1.4595 -1.1519
H -0.4513 -3.1027 1.8613
H 0.4874 -2.5233 3.2635
H 1.3036 -3.1522 1.8132

19
CO/C=C(\C)OC(C)=O conformer 2, 0.78 kJ/mol
C -2.1478 2.0376 1.8586
O -1.1674 1.8982 0.8451
C -0.7957 0.6064 0.6347
C 0.3728 0.2996 0.0771
C 1.4413 1.2435 -0.3371
O 0.6457 -1.0695 -0.0673
C 0.6462 -1.5529 -1.3362
C 0.9894 -3.0119 -1.3358
O 0.3930 -0.8887 -2.3029
H -2.4267 3.0857 1.8823
H -1.7496 1.7433 2.8310
H -3.0287 1.4338 1.6311
H -1.5040 -0.1656 0.9125
H 1.1596 2.2557 -0.0600
H 2.3801 0.9870 0.1553
H 1.5934 1.2002 -1.4142
H 1.9074 -3.1789 -0.7781
H 0.1954 -3.5656 -0.8385
H 1.0955 -3.3576 -2.3575

19
CO/C=C(\C)OC(C)=O conformer 3, 5.89 kJ/mol
C -2.0743 -2.1980 -1.3046
O -1.3915 -0.9931 -1.6090
C -0.3987 -0.7112 -0.7166
C -0.0555 0.5541 -0.4758
C -0.6896 1.7576 -1.0736
O 1.0402 0.8939 0.3235
C 1.3119 0.2388 1.4789
C 2.4781 0.8884 2.1623
O 0.7096 -0.7159 1.8864
H -2.7800 -2.3704 -2.1105
H -2.6093 -2.1141 -0.3578
H -1.3747 -3.0344 -1.2481
H 0.0907 -1.5523 -0.2475
H -1.5298 1.4631 -1.6946
H -1.0387 2.4292 -0.2891
H 0.0278 2.3042 -1.6857
H 2.7077 0.3459 3.0720
H 3.3387 0.8902 1.4969
H 2.2373 1.9240 2.3928

19
CO/C=C(\C)OC(C)=O conformer 4, 14.64 kJ/mol
C -0.4104 2.4219 -1.8642
O 0.8886 2.0696 -1.4175
C 1.0293 1.0013 -0.5960
C 0.2606 -0.0781 -0.4319
C -0.9632 -0.5726 -1.1219
O 0.7647 -0.9852 0.5265
C 0.0853 -1.0439 1.6984
C 0.7049 -2.0575 2.6123
O -0.8739 -0.3655 1.9481
H -0.3702 3.4802 -2.1033
H -0.6869 1.8684 -2.7607
H -1.1472 2.2482 -1.0801
H 1.9332 1.0758 -0.0082
H -0.7876 -1.5987 -1.4466
H -1.8147 -0.5736 -0.4428
H -1.2090 0.0161 -1.9972
H 1.7190 -1.7490 2.8587
H 0.7661 -3.0204 2.1109
H 0.1115 -2.1371 3.5155

SCCCCCc1ccccc1

- 1: H13-S1-C2-C3 62°; S1-C2-C3-C4 177°; C2-C3-C4-C5 -179°; C3-C4-C5-C6 179°; C4-C5-C6-C7 63°, 0.00
- 2: H13-S1-C2-C3 66°; S1-C2-C3-C4 -70°; C2-C3-C4-C5 -177°; C3-C4-C5-C6 -67°; C4-C5-C6-C7 -61°, 0.11
- 3: H13-S1-C2-C3 -61°; S1-C2-C3-C4 -178°; C2-C3-C4-C5 -175°; C3-C4-C5-C6 -64°; C4-C5-C6-C7 -60°, 0.59
- 4: H13-S1-C2-C3 61°; S1-C2-C3-C4 178°; C2-C3-C4-C5 180°; C3-C4-C5-C6 -180°; C4-C5-C6-C7 -180°, 0.70
- 5: H13-S1-C2-C3 70°; S1-C2-C3-C4 -68°; C2-C3-C4-C5 -176°; C3-C4-C5-C6 -180°; C4-C5-C6-C7 -179°, 1.04